## Reaction thermochemistry, computed (gas phase, 298.15 K, ±3 kJ/mol)

reaction: type, heat of reaction (kJ/mol)
C#CCCN(C=O)CO + ClCl -> C#CCCN(C=O)C(O)Cl + Cl: chlorination of a saturated carbon, -130
C#Cc1cnccc1F + O[N+](=O)[O-] -> C#Cc1cnc([N+](=O)[O-])cc1F + O: nitration of the aromatic ring with nitric acid, -112
FC1CN1 + ClCl -> FC1NC1Cl + Cl: chlorination of a saturated carbon, -121
N#CC1C=CCCC1 + BrBr -> N#CC1CCCC(Br)C1Br: addition of bromine to the C=C bond, -115
C=Cc1ccncc1N + ClCl -> C=Cc1cc(Cl)ncc1N + Cl: chlorination of the aromatic ring, -128
CN(C)CC(=O)CBr + O -> CN(C)CC(O)(O)CBr: hydration of the carbonyl group, -41
Cc1cocc1C#N + O[N+](=O)[O-] -> Cc1coc([N+](=O)[O-])c1C#N + O: nitration of the aromatic ring with nitric acid, -87
C=CCC(N)C(C)=O + O -> CC(=O)C(N)CC(C)O: addition of water to the C=C bond, -63
N#CC1CCN(O)C1 + ClCl -> N#CC1CN(O)CC1Cl + Cl: chlorination of a saturated carbon, -114
COc1csc(F)n1 + ClCl -> Fc1nc(OCCl)cs1 + Cl: chlorination of a saturated carbon, -125
CC(CN)N(C)C + ClCl -> CN(C)C(CN)CCl + Cl: chlorination of a saturated carbon, -113
CB(C)CS(C)(=O)=O + ClCl -> CB(C)CS(=O)(=O)CCl + Cl: chlorination of a saturated carbon, -98